# Calculated conformers of CC(C)(C)[C@H](CC[C@@H]1CC[C@H]2CN[C@@H]2C1)c1nn[nH]n1 (gas phase, atoms numbered as in the SMILES, hydrogens last, ±0.1 kcal/mol)

conformer	shape	relative energy (kcal/mol)
1	C1-C2-C5-C6 52°; C2-C5-C6-C7 174°; C5-C6-C7-C8 -55°; C6-C7-C8-C9 -56°; C2-C5-C16-N17 -105°; C7 on C8 equatorial; C12 on C11 equatorial; N13 on C14 equatorial	0.00
2	C1-C2-C5-C6 173°; C2-C5-C6-C7 171°; C5-C6-C7-C8 -173°; C6-C7-C8-C9 -62°; C2-C5-C16-N17 76°; C7 on C8 equatorial; C12 on C11 equatorial; N13 on C14 equatorial	0.22
3	C1-C2-C5-C6 173°; C2-C5-C6-C7 144°; C5-C6-C7-C8 60°; C6-C7-C8-C9 -172°; C2-C5-C16-N17 -107°; C7 on C8 equatorial; C12 on C11 equatorial; N13 on C14 equatorial	0.55
4	C1-C2-C5-C6 -69°; C2-C5-C6-C7 171°; C5-C6-C7-C8 -172°; C6-C7-C8-C9 71°; C2-C5-C16-N17 75°; C7 on C8 equatorial; C12 on C11 equatorial; N13 on C14 equatorial	1.03
5	C1-C2-C5-C6 51°; C2-C5-C6-C7 167°; C5-C6-C7-C8 -96°; C6-C7-C8-C9 -176°; C2-C5-C16-N17 -103°; C7 on C8 equatorial; C12 on C11 equatorial; N13 on C14 equatorial	1.89